Geometry and vibrations, calculated (isolated molecules, Å, at the energy minimum):

**C[C@@H]1[C@@H](Cl)[C@@H](Cl)SC[C@@]1(O)NC(=O)c1ccncn1, C11H13Cl2N3O2S**

Harmonic vibrations (cm^-1): 26, 39, 42, 80, 96, 102, 153, 158, 163, 180, 198, 243, 251, 284, 296, 303, 346, 366, 369, 374, 392, 414, 447, 470, 484, 562, 593, 605, 627, 673, 708, 718, 728, 746, 776, 811, 817, 838, 882, 888, 918, 918, 987, 1010, 1012, 1026, 1063, 1072, 1081, 1090, 1118, 1146, 1162, 1175, 1192, 1213, 1221, 1254, 1265, 1270, 1288, 1308, 1321, 1324, 1360, 1383, 1402, 1418, 1421, 1467, 1497, 1507, 1510, 1550, 1604, 1633, 1739, 3056, 3076, 3078, 3090, 3122, 3132, 3146, 3154, 3186, 3198, 3232, 3579, 3741
Zero-point energy: 633.8 kJ/mol
Entropy at 298.15 K (vibrations below 60 cm^-1 counted as 60): 571.1 J/(mol K)
Rotational constants (GHz): 0.593, 0.149, 0.146

32
C[C@@H]1[C@@H](Cl)[C@@H](Cl)SC[C@@]1(O)NC(=O)c1ccncn1 C11H13Cl2N3O2S
C 1.03 -1.76 -1.27
C 0.28 -0.50 -1.69
C 0.53 -0.19 -3.17
Cl 0.10 -1.58 -4.21
C -0.19 1.04 -3.71
Cl -1.97 0.86 -3.62
S 0.36 2.52 -2.85
C -0.06 1.98 -1.19
C 0.69 0.70 -0.81
O 2.08 0.91 -0.86
N 0.45 0.41 0.59
C -0.75 0.11 1.12
O -1.81 0.10 0.51
C -0.70 -0.23 2.59
C -1.87 -0.54 3.26
C -1.74 -0.85 4.60
N -0.56 -0.85 5.23
C 0.50 -0.54 4.48
N 0.49 -0.22 3.19
H 0.70 -2.62 -1.84
H 2.10 -1.63 -1.42
H 0.86 -1.96 -0.21
H -0.80 -0.65 -1.56
H 1.59 -0.03 -3.34
H 0.05 1.18 -4.76
H 0.24 2.78 -0.51
H -1.14 1.82 -1.11
H 2.25 1.53 -1.59
H 1.25 0.36 1.20
H -2.81 -0.53 2.74
H -2.60 -1.10 5.20
H 1.46 -0.54 4.98

**C[C@@H]1[C@@H](Cl)[C@@H](Cl)SC[C@]1(O)NC(=O)c1ccncn1, C11H13Cl2N3O2S**

Harmonic vibrations (cm^-1): 27, 38, 43, 83, 97, 99, 156, 164, 183, 198, 217, 239, 248, 276, 302, 316, 335, 366, 370, 384, 410, 465, 467, 512, 524, 556, 581, 593, 622, 672, 704, 723, 726, 761, 793, 810, 818, 836, 881, 888, 915, 924, 987, 1003, 1011, 1026, 1051, 1082, 1089, 1113, 1127, 1146, 1170, 1178, 1192, 1216, 1222, 1234, 1254, 1268, 1291, 1305, 1316, 1325, 1361, 1392, 1416, 1421, 1441, 1466, 1499, 1504, 1515, 1564, 1603, 1636, 1724, 3044, 3068, 3074, 3082, 3123, 3130, 3137, 3161, 3187, 3198, 3231, 3588, 3699
Zero-point energy: 635.2 kJ/mol
Entropy at 298.15 K (vibrations below 60 cm^-1 counted as 60): 566.1 J/(mol K)
Rotational constants (GHz): 0.547, 0.163, 0.152

32
C[C@@H]1[C@@H](Cl)[C@@H](Cl)SC[C@]1(O)NC(=O)c1ccncn1 C11H13Cl2N3O2S
C -1.98 0.37 -1.91
C -1.11 1.48 -1.31
C 0.17 1.69 -2.12
Cl -0.22 1.99 -3.85
C 1.08 2.81 -1.63
Cl 0.26 4.40 -1.71
S 1.68 2.44 0.02
C 0.07 2.27 0.80
C -0.82 1.20 0.17
O -2.06 1.21 0.82
N -0.19 -0.11 0.31
C -0.08 -0.72 1.50
O -0.48 -0.25 2.56
C 0.59 -2.06 1.44
C 0.80 -2.79 2.61
C 1.43 -4.02 2.46
N 1.81 -4.49 1.28
C 1.56 -3.71 0.23
N 0.97 -2.51 0.24
H -2.79 0.14 -1.22
H -2.40 0.70 -2.86
H -1.41 -0.53 -2.10
H -1.67 2.41 -1.32
H 0.78 0.78 -2.13
H 1.95 2.89 -2.27
H 0.26 2.02 1.85
H -0.45 3.23 0.76
H -1.89 0.92 1.73
H 0.15 -0.63 -0.48
H 0.47 -2.40 3.56
H 1.63 -4.65 3.32
H 1.87 -4.08 -0.74

**C[C@@H]1[C@H](Cl)[C@@H](Cl)SC[C@@]1(O)NC(=O)c1ccncn1, C11H13Cl2N3O2S**

Harmonic vibrations (cm^-1): 26, 39, 44, 76, 91, 115, 160, 166, 184, 194, 210, 246, 248, 273, 300, 313, 339, 343, 363, 369, 398, 450, 463, 484, 527, 579, 605, 626, 644, 675, 719, 729, 750, 791, 799, 808, 818, 834, 887, 892, 909, 930, 987, 1010, 1017, 1026, 1033, 1045, 1081, 1110, 1136, 1160, 1171, 1183, 1189, 1198, 1214, 1230, 1246, 1277, 1292, 1308, 1324, 1332, 1354, 1389, 1417, 1420, 1456, 1472, 1499, 1512, 1515, 1558, 1604, 1634, 1718, 3055, 3062, 3081, 3105, 3120, 3132, 3143, 3155, 3187, 3200, 3233, 3550, 3653
Zero-point energy: 635.3 kJ/mol
Entropy at 298.15 K (vibrations below 60 cm^-1 counted as 60): 566.6 J/(mol K)
Rotational constants (GHz): 0.426, 0.183, 0.167

32
C[C@@H]1[C@H](Cl)[C@@H](Cl)SC[C@@]1(O)NC(=O)c1ccncn1 C11H13Cl2N3O2S
C -0.18 3.23 -1.04
C -0.17 1.71 -0.86
C -1.44 1.03 -1.39
Cl -1.61 1.38 -3.14
C -2.70 1.45 -0.65
Cl -4.13 0.60 -1.27
S -2.61 0.99 1.10
C -1.03 1.75 1.52
C 0.10 1.31 0.61
O 1.26 1.93 1.09
N 0.24 -0.14 0.70
C 1.35 -0.78 0.29
O 2.35 -0.22 -0.16
C 1.30 -2.27 0.43
C 2.40 -3.04 0.06
C 2.26 -4.41 0.21
N 1.15 -4.97 0.68
C 0.16 -4.14 1.00
N 0.18 -2.81 0.90
H -1.02 3.70 -0.54
H -0.23 3.48 -2.09
H 0.74 3.65 -0.63
H 0.66 1.30 -1.44
H -1.34 -0.05 -1.33
H -2.89 2.51 -0.77
H -1.09 2.83 1.51
H -0.80 1.43 2.54
H 2.00 1.51 0.63
H -0.52 -0.71 1.03
H 3.29 -2.57 -0.32
H 3.07 -5.08 -0.05
H -0.75 -4.59 1.39

**O=C(O)C1(Cl)C[C@@H]2CCC[C@H]2C1, C9H13ClO2**

Harmonic vibrations (cm^-1): 26, 39, 97, 137, 179, 211, 274, 311, 339, 361, 379, 511, 520, 584, 592, 614, 654, 703, 766, 773, 815, 834, 882, 904, 953, 970, 994, 1000, 1016, 1048, 1103, 1123, 1139, 1153, 1156, 1185, 1210, 1241, 1260, 1267, 1285, 1291, 1309, 1324, 1328, 1330, 1372, 1389, 1401, 1412, 1487, 1491, 1495, 1503, 1520, 1809, 2986, 3002, 3042, 3044, 3046, 3067, 3077, 3096, 3107, 3120, 3135, 3145, 3775
Zero-point energy: 554.5 kJ/mol
Entropy at 298.15 K (vibrations below 60 cm^-1 counted as 60): 436.8 J/(mol K)
Rotational constants (GHz): 1.473, 0.525, 0.497

25
O=C(O)C1(Cl)C[C@@H]2CCC[C@H]2C1 C9H13ClO2
O -1.56 2.06 2.29
C -1.63 2.12 1.09
O -2.73 2.54 0.45
C -0.54 1.70 0.13
Cl -0.09 3.17 -0.81
C 0.70 1.12 0.85
C 0.60 -0.37 0.55
C 1.77 -1.33 0.50
C 1.26 -2.44 -0.47
C 0.02 -1.86 -1.20
C 0.11 -0.37 -0.89
C -1.07 0.58 -0.83
H -3.37 2.78 1.13
H 1.60 1.54 0.40
H 0.68 1.38 1.91
H -0.19 -0.80 1.16
H 2.65 -0.83 0.08
H 2.06 -1.73 1.47
H 2.04 -2.72 -1.18
H 1.00 -3.34 0.07
H 0.02 -2.09 -2.27
H -0.90 -2.27 -0.78
H 0.89 0.07 -1.51
H -1.40 1.00 -1.78
H -1.92 0.09 -0.36

**O=C(O)[C@]1(Cl)C[C@H]2CCC[C@H]2C1, C9H13ClO2**

Harmonic vibrations (cm^-1): 45, 77, 88, 166, 213, 232, 251, 346, 356, 370, 429, 495, 556, 573, 593, 606, 690, 726, 780, 799, 831, 857, 901, 922, 925, 967, 975, 997, 1000, 1047, 1060, 1072, 1124, 1148, 1160, 1199, 1206, 1233, 1245, 1279, 1281, 1288, 1316, 1329, 1336, 1346, 1349, 1365, 1374, 1397, 1482, 1492, 1494, 1505, 1514, 1811, 3036, 3042, 3045, 3054, 3059, 3069, 3092, 3095, 3097, 3108, 3138, 3140, 3772
Zero-point energy: 556.1 kJ/mol
Entropy at 298.15 K (vibrations below 60 cm^-1 counted as 60): 429.7 J/(mol K)
Rotational constants (GHz): 1.391, 0.591, 0.548

25
O=C(O)[C@]1(Cl)C[C@H]2CCC[C@H]2C1 C9H13ClO2
O 2.42 1.56 1.49
C 2.27 1.33 0.32
O 2.60 2.19 -0.65
C 1.69 0.03 -0.23
Cl 3.08 -0.87 -0.93
C 0.59 0.28 -1.26
C -0.62 0.66 -0.39
C -1.94 0.08 -0.91
C -2.03 -1.29 -0.23
C -1.56 -0.99 1.19
C -0.37 -0.04 0.99
C 0.98 -0.75 0.85
H 2.99 2.96 -0.21
H 0.41 -0.67 -1.77
H 0.86 1.03 -1.99
H -0.67 1.74 -0.28
H -2.78 0.70 -0.57
H -1.98 0.03 -1.99
H -1.35 -2.00 -0.72
H -3.03 -1.73 -0.27
H -1.28 -1.89 1.76
H -2.35 -0.49 1.74
H -0.31 0.69 1.80
H 0.84 -1.77 0.49
H 1.55 -0.79 1.78

**CSc1nnncc1CC(=O)[C@@H]1CS1, C8H9N3OS2**

Harmonic vibrations (cm^-1): 32, 46, 57, 73, 91, 129, 147, 174, 181, 228, 274, 298, 398, 416, 427, 433, 494, 552, 570, 650, 680, 721, 728, 749, 788, 838, 887, 916, 936, 959, 972, 984, 991, 1000, 1065, 1077, 1099, 1143, 1160, 1191, 1214, 1230, 1308, 1335, 1360, 1371, 1388, 1450, 1464, 1478, 1491, 1550, 1604, 1763, 3055, 3068, 3100, 3137, 3168, 3178, 3185, 3186, 3233
Zero-point energy: 435.8 kJ/mol
Entropy at 298.15 K (vibrations below 60 cm^-1 counted as 60): 501.0 J/(mol K)
Rotational constants (GHz): 0.937, 0.360, 0.290

23
CSc1nnncc1CC(=O)[C@@H]1CS1 C8H9N3OS2
C 2.94 -1.57 0.74
S 1.23 -1.02 0.69
C 1.09 -0.49 -0.97
N 2.15 -0.61 -1.76
N 2.08 -0.21 -3.03
N 0.98 0.30 -3.53
C -0.10 0.42 -2.74
C -0.12 0.04 -1.42
C -1.32 0.19 -0.54
C -1.16 1.37 0.41
O -0.49 2.33 0.12
C -1.90 1.35 1.72
C -1.90 0.12 2.55
S -3.49 0.48 1.79
H 3.09 -2.39 0.05
H 3.12 -1.89 1.76
H 3.61 -0.75 0.48
H -0.97 0.86 -3.22
H -2.21 0.39 -1.14
H -1.52 -0.73 0.01
H -1.87 2.30 2.23
H -1.85 0.26 3.62
H -1.38 -0.76 2.18